## Bond strengths, computed (isolated molecules, 298.15 K, ±0.5 kcal/mol)

### OCc1cnccc1O

| bond | radicals formed | bond dissociation enthalpy (kcal/mol) |
| --- | --- | --- |
| C-O | hydroxyl radical ([OH]) + [CH2]c1cnccc1O | 84.0 |
| C-C | [CH2]O + Oc1[c]cncc1 | 102.9 |
| C-O | OCc1[c]ccnc1 + hydroxyl radical ([OH]) | 115.7 |
| O-H | [O]Cc1cnccc1O + hydrogen atom ([H]) | 105.5 |
| C-H | O[CH]c1cnccc1O + hydrogen atom ([H]) | 84.8 |
| C-H | OCc1[c]nccc1O + hydrogen atom ([H]) | 105.9 |
| C-H | OCc1cn[c]cc1O + hydrogen atom ([H]) | 107.7 |
| C-H | OCc1cnc[c]c1O + hydrogen atom ([H]) | 115.3 |
| O-H | [O]c1ccncc1CO + hydrogen atom ([H]) | 94.1 |

### C#CCCCC#N

| bond | radicals formed | bond dissociation enthalpy (kcal/mol) |
| --- | --- | --- |
| C-C | [C]#C + [CH2]CCC#N | 125.7 |
| C-C | C#C[CH2] + [CH2]CC#N | 80.3 |
| C-C | C#CC[CH2] + [CH2]C#N | 84.6 |
| C-C | C#CCC[CH2] + [C]#N | 121.6 |
| C-H | [C]#CCCCC#N + hydrogen atom ([H]) | 133.3 |
| C-H | C#C[CH]CCC#N + hydrogen atom ([H]) | 89.7 |
| C-H | C#CC[CH]CC#N + hydrogen atom ([H]) | 101.8 |
| C-H | C#CCC[CH]C#N + hydrogen atom ([H]) | 93.7 |

### C=CCC(=O)CC(N)=O

| bond | radicals formed | bond dissociation enthalpy (kcal/mol) |
| --- | --- | --- |
| C-C | vinyl radical ([CH]=C) + [CH2]C(=O)CC(N)=O | 94.0 |
| C-C | allyl radical ([CH2]C=C) + NC(=O)C[C]=O | 70.2 |
| C-C | C=CC[C]=O + [CH2]C(N)=O | 81.2 |
| C-C | [CH2]C(=O)CC=C + N[C]=O | 82.3 |
| C-N | C=CCC(=O)C[C]=O + amino radical ([NH2]) | 100.9 |
| C-H | [CH]=CCC(=O)CC(N)=O + hydrogen atom ([H]) | 111.0 |
| C-H | C=[C]CC(=O)CC(N)=O + hydrogen atom ([H]) | 109.1 |
| C-H | C=C[CH]C(=O)CC(N)=O + hydrogen atom ([H]) | 80.1 |
| C-H | C=CCC(=O)[CH]C(N)=O + hydrogen atom ([H]) | 91.0 |
| N-H | C=CCC(=O)CC([NH])=O + hydrogen atom ([H]) | 114.5 |